**Computed bond strengths (isolated molecules, 298.15 K, ±0.5 kcal/mol)**

**N#CCC1C=CCCC1CO**

bond: radicals formed | bond dissociation enthalpy (kcal/mol)
C-C: [C]#N + [CH2]C1C=CCCC1CO | 122.2
C-C: [CH2]C#N + OCC1[CH]C=CCC1 | 67.4
C-C: N#CCC1[CH]CCC=C1 + [CH2]O | 85.8
C-O: [CH2]C1CCC=CC1CC#N + hydroxyl radical ([OH]) | 93.9
C-H: N#C[CH]C1C=CCCC1CO + hydrogen atom ([H]) | 92.9
C-H: N#CC[C]1C=CCCC1CO + hydrogen atom ([H]) | 83.4
C-H: N#CCC1[C]=CCCC1CO + hydrogen atom ([H]) | 109.6
C-H: N#CCC1C=[C]CCC1CO + hydrogen atom ([H]) | 109.8
C-H: N#CCC1C=C[CH]CC1CO + hydrogen atom ([H]) | 83.8
C-H: N#CCC1C=CC[CH]C1CO + hydrogen atom ([H]) | 98.1
C-H: N#CCC1C=CCC[C]1CO + hydrogen atom ([H]) | 96.9
C-H: N#CCC1C=CCCC1[CH]O + hydrogen atom ([H]) | 94.5
O-H: N#CCC1C=CCCC1C[O] + hydrogen atom ([H]) | 105.0

**NCc1cc(F)no1**

C-N: amino radical ([NH2]) + [CH2]c1cc(F)no1 | 73.1
C-C: [CH2]N + Fc1c[c]on1 | 104.4
C-F: NCc1c[c]no1 + fluorine atom ([F]) | 127.3
N-H: [NH]Cc1cc(F)no1 + hydrogen atom ([H]) | 100.6
C-H: N[CH]c1cc(F)no1 + hydrogen atom ([H]) | 78.5
C-H: NCc1[c]c(F)no1 + hydrogen atom ([H]) | 122.7